**Dissociation curves, computed (gas phase, molecules kept rigid in the shapes that they have in contact, zero with the same shapes far apart, machine-learned potential, ±0.004 eV)**

O=C[O-] (formate) and NC=O (formamide), O···H

distance (Å): interaction energy (eV)
1.33: -0.769
1.53: -1.097
1.73: -1.170
1.93: -1.130
2.13: -1.047
2.43: -0.904
2.73: -0.773
3.23: -0.600
3.73: -0.475
4.73: -0.318
5.73: -0.226
7.73: -0.131

C[S@@](=O)CCl and O (water), O···H

1.47: -0.165
1.67: -0.383
1.87: -0.429
2.07: -0.404
2.27: -0.353
2.57: -0.269
2.87: -0.199
3.37: -0.118
3.87: -0.071
4.87: -0.029
5.87: -0.014
7.87: -0.005

C=CC[S@@](C)=O and CCO (ethanol), O···H

1.49: -0.158
1.69: -0.347
1.89: -0.388
2.09: -0.366
2.29: -0.322
2.59: -0.250
2.89: -0.189
3.39: -0.118
3.89: -0.076
4.89: -0.035
5.89: -0.019
7.89: -0.008

N#CC[C@@H]1CO1 and CNC (dimethylamine), C···N

2.82: -0.156
3.02: -0.231
3.22: -0.248
3.42: -0.238
3.62: -0.214
3.92: -0.173
4.22: -0.135
4.72: -0.088
5.22: -0.057
6.22: -0.025
7.22: -0.013
9.22: -0.004

OCC(O)O and c1ccccc1 (benzene), H···C

2.13: -0.130
2.33: -0.221
2.53: -0.242
2.73: -0.230
2.93: -0.205
3.23: -0.162
3.53: -0.125
4.03: -0.080
4.53: -0.053
5.53: -0.024
6.53: -0.012
8.53: -0.004

FC(F)[C@@H]1C=N1 and C1CO1 (ethylene oxide), C···O

2.65: -0.083
2.85: -0.206
3.05: -0.233
3.25: -0.219
3.45: -0.190
3.75: -0.145
4.05: -0.108
4.55: -0.066
5.05: -0.042
6.05: -0.019
7.05: -0.011
9.05: -0.004